**Bond strengths (calculated, isolated molecules, 298.15 K, from a machine-learned potential, ±0.5 kcal/mol)**

O=[N+]([O-])N1CC1:

{"bond": "C-H", "radicals_formed": "O=[N+]([O-])N1[CH]C1 + hydrogen atom, [H]", "bond_dissociation_enthalpy_kcal_per_mol": 107.0}
{"bond": "N-N", "radicals_formed": "O=[N+][O-] + C1C[N]1", "bond_dissociation_enthalpy_kcal_per_mol": 41.1}

O=[N+]([O-])N1CC1C1CCC1:

{"bond": "C-C", "radicals_formed": "O=[N+]([O-])N1[CH]C1 + [CH]1CCC1", "bond_dissociation_enthalpy_kcal_per_mol": 100.9}
{"bond": "C-H", "radicals_formed": "O=[N+]([O-])N1[CH]C1C1CCC1 + hydrogen atom, [H]", "bond_dissociation_enthalpy_kcal_per_mol": 107.5}
{"bond": "C-H", "radicals_formed": "O=[N+]([O-])N1C[C]1C1CCC1 + hydrogen atom, [H]", "bond_dissociation_enthalpy_kcal_per_mol": 105.4}
{"bond": "C-H", "radicals_formed": "O=[N+]([O-])N1CC1[C]1CCC1 + hydrogen atom, [H]", "bond_dissociation_enthalpy_kcal_per_mol": 96.7}
{"bond": "C-H", "radicals_formed": "O=[N+]([O-])N1CC1C1[CH]CC1 + hydrogen atom, [H]", "bond_dissociation_enthalpy_kcal_per_mol": 100.9}
{"bond": "C-H", "radicals_formed": "O=[N+]([O-])N1CC1C1C[CH]C1 + hydrogen atom, [H]", "bond_dissociation_enthalpy_kcal_per_mol": 100.9}
{"bond": "N-N", "radicals_formed": "O=[N+][O-] + C1CC(C2C[N]2)C1", "bond_dissociation_enthalpy_kcal_per_mol": 43.1}

O=[N+]([O-])c1ccc(N2CC2)cc1:

{"bond": "C-N", "radicals_formed": "O=[N+]([O-])c1cc[c]cc1 + C1C[N]1", "bond_dissociation_enthalpy_kcal_per_mol": 96.5}
{"bond": "C-H", "radicals_formed": "O=[N+]([O-])c1[c]cc(N2CC2)cc1 + hydrogen atom, [H]", "bond_dissociation_enthalpy_kcal_per_mol": 115.4}
{"bond": "C-H", "radicals_formed": "O=[N+]([O-])c1c[c]c(N2CC2)cc1 + hydrogen atom, [H]", "bond_dissociation_enthalpy_kcal_per_mol": 114.4}
{"bond": "C-H", "radicals_formed": "O=[N+]([O-])c1ccc(N2[CH]C2)cc1 + hydrogen atom, [H]", "bond_dissociation_enthalpy_kcal_per_mol": 105.2}
{"bond": "C-N", "radicals_formed": "O=[N+][O-] + [c]1ccc(N2CC2)cc1", "bond_dissociation_enthalpy_kcal_per_mol": 75.5}

OB(O)N1CC1:

{"bond": "B-O", "radicals_formed": "hydroxyl radical, [OH] + O[B]N1CC1", "bond_dissociation_enthalpy_kcal_per_mol": 146.3}
{"bond": "B-N", "radicals_formed": "O[B]O + C1C[N]1", "bond_dissociation_enthalpy_kcal_per_mol": 111.7}
{"bond": "O-H", "radicals_formed": "[O]B(O)N1CC1 + hydrogen atom, [H]", "bond_dissociation_enthalpy_kcal_per_mol": 115.4}
{"bond": "C-H", "radicals_formed": "OB(O)N1[CH]C1 + hydrogen atom, [H]", "bond_dissociation_enthalpy_kcal_per_mol": 102.9}

OCC1CN1OC(F)(F)F:

{"bond": "C-O", "radicals_formed": "hydroxyl radical, [OH] + [CH2]C1CN1OC(F)(F)F", "bond_dissociation_enthalpy_kcal_per_mol": 92.8}
{"bond": "C-C", "radicals_formed": "[CH2]O + FC(F)(F)ON1[CH]C1", "bond_dissociation_enthalpy_kcal_per_mol": 95.1}
{"bond": "N-O", "radicals_formed": "OCC1C[N]1 + [O]C(F)(F)F", "bond_dissociation_enthalpy_kcal_per_mol": 63.5}
{"bond": "C-O", "radicals_formed": "[O]N1CC1CO + F[C](F)F", "bond_dissociation_enthalpy_kcal_per_mol": 83.3}
{"bond": "C-F", "radicals_formed": "OCC1CN1O[C](F)F + fluorine atom, [F]", "bond_dissociation_enthalpy_kcal_per_mol": 128.3}
{"bond": "O-H", "radicals_formed": "[O]CC1CN1OC(F)(F)F + hydrogen atom, [H]", "bond_dissociation_enthalpy_kcal_per_mol": 107.2}
{"bond": "C-H", "radicals_formed": "O[CH]C1CN1OC(F)(F)F + hydrogen atom, [H]", "bond_dissociation_enthalpy_kcal_per_mol": 93.7}
{"bond": "C-H", "radicals_formed": "OC[C]1CN1OC(F)(F)F + hydrogen atom, [H]", "bond_dissociation_enthalpy_kcal_per_mol": 104.6}
{"bond": "C-H", "radicals_formed": "OCC1[CH]N1OC(F)(F)F + hydrogen atom, [H]", "bond_dissociation_enthalpy_kcal_per_mol": 105.7}

OCCC1CN1C(F)(F)F:

{"bond": "C-O", "radicals_formed": "hydroxyl radical, [OH] + [CH2]CC1CN1C(F)(F)F", "bond_dissociation_enthalpy_kcal_per_mol": 95.1}
{"bond": "C-C", "radicals_formed": "[CH2]O + [CH2]C1CN1C(F)(F)F", "bond_dissociation_enthalpy_kcal_per_mol": 86.5}
{"bond": "C-C", "radicals_formed": "[CH2]CO + FC(F)(F)N1[CH]C1", "bond_dissociation_enthalpy_kcal_per_mol": 100.0}
{"bond": "C-N", "radicals_formed": "OCCC1C[N]1 + F[C](F)F", "bond_dissociation_enthalpy_kcal_per_mol": 94.8}
{"bond": "C-F", "radicals_formed": "OCCC1CN1[C](F)F + fluorine atom, [F]", "bond_dissociation_enthalpy_kcal_per_mol": 125.9}
{"bond": "O-H", "radicals_formed": "[O]CCC1CN1C(F)(F)F + hydrogen atom, [H]", "bond_dissociation_enthalpy_kcal_per_mol": 105.6}
{"bond": "C-H", "radicals_formed": "O[CH]CC1CN1C(F)(F)F + hydrogen atom, [H]", "bond_dissociation_enthalpy_kcal_per_mol": 94.2}
{"bond": "C-H", "radicals_formed": "OC[CH]C1CN1C(F)(F)F + hydrogen atom, [H]", "bond_dissociation_enthalpy_kcal_per_mol": 98.6}
{"bond": "C-H", "radicals_formed": "OCC[C]1CN1C(F)(F)F + hydrogen atom, [H]", "bond_dissociation_enthalpy_kcal_per_mol": 105.8}
{"bond": "C-H", "radicals_formed": "OCCC1[CH]N1C(F)(F)F + hydrogen atom, [H]", "bond_dissociation_enthalpy_kcal_per_mol": 106.9}